## Calculated conformers of CC#C[C@H]1CC[C@@H]1CCO (isolated molecules, atoms numbered as in the SMILES, hydrogens last, from a machine-learned potential, ±0.4 kJ/mol)

conformer: shape | energy above the lowest (kJ/mol)
1: C6-C7-C8-C9 -177°; C7-C8-C9-O10 69°; C8-C9-O10-H24 -73° | 0.0
2: C6-C7-C8-C9 -174°; C7-C8-C9-O10 -66°; C8-C9-O10-H24 167° | 8.8
3: C6-C7-C8-C9 -173°; C7-C8-C9-O10 180°; C8-C9-O10-H24 -178° | 9.2
4: C6-C7-C8-C9 70°; C7-C8-C9-O10 62°; C8-C9-O10-H24 63° | 9.7
5: C6-C7-C8-C9 68°; C7-C8-C9-O10 63°; C8-C9-O10-H24 -179° | 9.8